**Calculated effects of one substituent (gas phase, 298.15 K, from a machine-learned potential, ±0.5 kcal/mol)**

Bond dissociation enthalpy

substituent: molecule, product, bond dissociation enthalpy (kcal/mol)
methyl: CC(Cl)CCc1ccccc1, C[CH]CCc1ccccc1 + [Cl], 86.6
4-methoxyphenyl: COc1ccc(C(Cl)CCc2ccccc2)cc1, COc1ccc([CH]CCc2ccccc2)cc1 + [Cl], 73.1
fluoromethyl: FCC(Cl)CCc1ccccc1, FC[CH]CCc1ccccc1 + [Cl], 85.7
H: ClCCCc1ccccc1, [Cl] + [CH2]CCc1ccccc1, 86.0
acetoxy: CC(=O)OC(Cl)CCc1ccccc1, CC(=O)O[CH]CCc1ccccc1 + [Cl], 84.2
propynyl: CC#CC(Cl)CCc1ccccc1, CC#C[CH]CCc1ccccc1 + [Cl], 72.4

methylsulfonyl: CS(=O)(=O)c1cccc(C(=O)OCBr)c1, CS(=O)(=O)c1c[c]ccc1 + O=[C]OCBr, 108.4
aminomethyl: NCc1cccc(C(=O)OCBr)c1, NCc1c[c]ccc1 + O=[C]OCBr, 108.9
methyl: Cc1cccc(C(=O)OCBr)c1, Cc1c[c]ccc1 + O=[C]OCBr, 108.9
trifluoromethyl: O=C(OCBr)c1cccc(C(F)(F)F)c1, O=[C]OCBr + FC(F)(F)c1c[c]ccc1, 108.4
tert-butyl: CC(C)(C)c1cccc(C(=O)OCBr)c1, CC(C)(C)c1c[c]ccc1 + O=[C]OCBr, 109.1
cyano: N#Cc1cccc(C(=O)OCBr)c1, N#Cc1c[c]ccc1 + O=[C]OCBr, 108.1
dimethylamino: CN(C)c1cccc(C(=O)OCBr)c1, CN(C)c1c[c]ccc1 + O=[C]OCBr, 109.3
carbamoyl: NC(=O)c1cccc(C(=O)OCBr)c1, NC(=O)c1c[c]ccc1 + O=[C]OCBr, 109.1
bromo: O=C(OCBr)c1cccc(Br)c1, O=[C]OCBr + Brc1c[c]ccc1, 108.1
acetyl: CC(=O)c1cccc(C(=O)OCBr)c1, CC(=O)c1c[c]ccc1 + O=[C]OCBr, 108.6
hydroxy: O=C(OCBr)c1cccc(O)c1, O=[C]OCBr + Oc1c[c]ccc1, 107.3
chloro: O=C(OCBr)c1cccc(Cl)c1, O=[C]OCBr + Clc1c[c]ccc1, 108.2

Proton affinity

substituent: molecule, product, proton affinity (kcal/mol)
chloro: CC(=O)OCSCCl, CC(=O)OC[SH+]CCl, 189.7
methyl: CCSCOC(C)=O, CC[SH+]COC(C)=O, 201.0
trifluoromethyl: CC(=O)OCSCC(F)(F)F, CC(=O)OC[SH+]CC(F)(F)F, 186.5
vinyl: C=CCSCOC(C)=O, C=CC[SH+]COC(C)=O, 200.1
benzyl: CC(=O)OCSCCc1ccccc1, CC(=O)OC[SH+]CCc1ccccc1, 206.0
isopropyl: CC(=O)OCSCC(C)C, CC(=O)OC[SH+]CC(C)C, 203.1
4-pyridyl: CC(=O)OCSCc1ccncc1, CC(=O)OC[SH+]Cc1ccncc1, 195.8
methoxycarbonyl: COC(=O)CSCOC(C)=O, COC(=O)C[SH+]COC(C)=O, 195.4
hydroxymethyl: CC(=O)OCSCCO, CC(=O)OC[SH+]CCO, 199.5
carboxy: CC(=O)OCSCC(=O)O, CC(=O)OC[SH+]CC(=O)O, 195.1
ethynyl: C#CCSCOC(C)=O, C#CC[SH+]COC(C)=O, 196.7
ethyl: CCCSCOC(C)=O, CCC[SH+]COC(C)=O, 201.1